Enthalpies of homolysis (computed, gas phase, 298.15 K, machine-learned potential, ±2 kJ/mol)

ON=Cc1cnon1

bond: radicals formed; enthalpy of homolysis (kJ/mol)
- C-H: ON=Cc1[c]non1 + hydrogen atom ([H]); 504
- C-C: [CH]=NO + [c]1cnon1; 496
- C-H: ON=[C]c1cnon1 + hydrogen atom ([H]); 451
- O-H: [O]N=Cc1cnon1 + hydrogen atom ([H]); 355
- N-O: hydroxyl radical ([OH]) + [N]=Cc1cnon1; 271

C#CCC(=O)C=CCN(C)C

- C-H: [C]#CCC(=O)C=CCN(C)C + hydrogen atom ([H]); 559
- C-C: [C]#C + [CH2]C(=O)C=CCN(C)C; 494
- C-H: C#CCC(=O)[C]=CCN(C)C + hydrogen atom ([H]); 455
- C-H: C#CCC(=O)C=[C]CN(C)C + hydrogen atom ([H]); 454
- C-C: C#CC[C]=O + [CH]=CCN(C)C; 410
- C-C: [CH]=CC(=O)CC#C + [CH2]N(C)C; 393
- C-H: C#CCC(=O)C=CCN([CH2])C + hydrogen atom ([H]); 391
- C-H: C#C[CH]C(=O)C=CCN(C)C + hydrogen atom ([H]); 357
- C-N: C#CCC(=O)C=CC[N]C + methyl radical ([CH3]); 333
- C-H: C#CCC(=O)C=C[CH]N(C)C + hydrogen atom ([H]); 299
- C-C: C#C[CH2] + CN(C)CC=C[C]=O; 298
- C-N: C#CCC(=O)C=C[CH2] + C[N]C; 260